# Isomers of C4H7ClN2OS (calculated, isolated molecules, 298.15 K, machine-learned potential, ±0.19 kcal/mol)

| isomer | enthalpy above the lowest of these (kcal/mol) |
| --- | --- |
| C[S@@](=O)C[C@](N)(Cl)C#N | 0.0 |
| C[S@@](=O)C[C@@](N)(Cl)C#N | 2.4 |